## Calculated bond dissociation enthalpies (gas phase, 298.15 K, from a machine-learned potential, ±2 kJ/mol)

### N#Cc1ccc(N[N+](=O)[O-])cc1

bond,radicals formed,bond dissociation enthalpy (kJ/mol)
C-C,[C]#N + O=[N+]([O-])Nc1cc[c]cc1,557.3
C-N,N#Cc1cc[c]cc1 + [NH][N+](=O)[O-],425.4
C-H,N#Cc1[c]cc(N[N+](=O)[O-])cc1 + [H] (hydrogen atom),481.1
C-H,N#Cc1c[c]c(N[N+](=O)[O-])cc1 + [H] (hydrogen atom),478.0
N-H,N#Cc1ccc([N][N+](=O)[O-])cc1 + [H] (hydrogen atom),371.3
N-N,N#Cc1ccc([NH])cc1 + O=[N+][O-],141.3

### NC(=O)c1ccc(-c2ccccc2)cc1

bond,radicals formed,bond dissociation enthalpy (kJ/mol)
C-N,[NH2] (amino radical) + O=[C]c1ccc(-c2ccccc2)cc1,409.4
C-C,N[C]=O + [c]1ccc(-c2ccccc2)cc1,422.5
C-C,NC(=O)c1cc[c]cc1 + [c]1ccccc1 (phenyl radical),495.1
N-H,[NH]C(=O)c1ccc(-c2ccccc2)cc1 + [H] (hydrogen atom),461.2
C-H,NC(=O)c1[c]cc(-c2ccccc2)cc1 + [H] (hydrogen atom),463.1
C-H,NC(=O)c1c[c]c(-c2ccccc2)cc1 + [H] (hydrogen atom),471.5
C-H,NC(=O)c1ccc(-c2[c]cccc2)cc1 + [H] (hydrogen atom),470.7
C-H,NC(=O)c1ccc(-c2c[c]ccc2)cc1 + [H] (hydrogen atom),471.5
C-H,NC(=O)c1ccc(-c2cc[c]cc2)cc1 + [H] (hydrogen atom),472.9

### NC(=O)c1ccc(OP(=O)(O)O)cc1

bond,radicals formed,bond dissociation enthalpy (kJ/mol)
C-N,[NH2] (amino radical) + O=[C]c1ccc(OP(=O)(O)O)cc1,410.1
C-C,N[C]=O + O=P(O)(O)Oc1cc[c]cc1,423.3
C-O,NC(=O)c1cc[c]cc1 + [O]P(=O)(O)O,446.5
O-P,NC(=O)c1ccc([O])cc1 + O=[P](O)O,384.2
O-P,NC(=O)c1ccc(O[P](=O)O)cc1 + [OH] (hydroxyl radical),516.0
N-H,[NH]C(=O)c1ccc(OP(=O)(O)O)cc1 + [H] (hydrogen atom),462.0
C-H,NC(=O)c1[c]cc(OP(=O)(O)O)cc1 + [H] (hydrogen atom),464.2
C-H,NC(=O)c1c[c]c(OP(=O)(O)O)cc1 + [H] (hydrogen atom),481.5
O-H,NC(=O)c1ccc(OP([O])(=O)O)cc1 + [H] (hydrogen atom),483.0

### NCc1ccc(-c2ccccc2)cc1

bond,radicals formed,bond dissociation enthalpy (kJ/mol)
C-N,[NH2] (amino radical) + [CH2]c1ccc(-c2ccccc2)cc1,302.7
C-C,[CH2]N + [c]1ccc(-c2ccccc2)cc1,399.4
C-C,NCc1cc[c]cc1 + [c]1ccccc1 (phenyl radical),494.1
N-H,[NH]Cc1ccc(-c2ccccc2)cc1 + [H] (hydrogen atom),418.2
C-H,N[CH]c1ccc(-c2ccccc2)cc1 + [H] (hydrogen atom),332.4
C-H,NCc1[c]cc(-c2ccccc2)cc1 + [H] (hydrogen atom),470.1
C-H,NCc1c[c]c(-c2ccccc2)cc1 + [H] (hydrogen atom),469.2
C-H,NCc1ccc(-c2[c]cccc2)cc1 + [H] (hydrogen atom),470.4
C-H,NCc1ccc(-c2c[c]ccc2)cc1 + [H] (hydrogen atom),470.7
C-H,NCc1ccc(-c2cc[c]cc2)cc1 + [H] (hydrogen atom),472.3

### NCc1ccc(C(N)=O)cc1

bond,radicals formed,bond dissociation enthalpy (kJ/mol)
C-N,[NH2] (amino radical) + [CH2]c1ccc(C(N)=O)cc1,304.3
C-C,[CH2]N + NC(=O)c1cc[c]cc1,400.3
C-C,NCc1cc[c]cc1 + N[C]=O,422.5
C-N,NCc1ccc([C]=O)cc1 + [NH2] (amino radical),409.0
N-H,[NH]Cc1ccc(C(N)=O)cc1 + [H] (hydrogen atom),418.2
C-H,N[CH]c1ccc(C(N)=O)cc1 + [H] (hydrogen atom),330.4
C-H,NCc1[c]cc(C(N)=O)cc1 + [H] (hydrogen atom),471.4
C-H,NCc1c[c]c(C(N)=O)cc1 + [H] (hydrogen atom),461.8
N-H,[NH]C(=O)c1ccc(CN)cc1 + [H] (hydrogen atom),461.4

### NCc1ccc(Cc2ccccc2)cc1

bond,radicals formed,bond dissociation enthalpy (kJ/mol)
C-N,[NH2] (amino radical) + [CH2]c1ccc(Cc2ccccc2)cc1,304.6
C-C,[CH2]N + [c]1ccc(Cc2ccccc2)cc1,398.7
C-C,NCc1cc[c]cc1 + [CH2]c1ccccc1 (benzyl radical),379.3
C-C,[CH2]c1ccc(CN)cc1 + [c]1ccccc1 (phenyl radical),377.5
N-H,[NH]Cc1ccc(Cc2ccccc2)cc1 + [H] (hydrogen atom),419.8
C-H,N[CH]c1ccc(Cc2ccccc2)cc1 + [H] (hydrogen atom),335.7
C-H,NCc1[c]cc(Cc2ccccc2)cc1 + [H] (hydrogen atom),469.4
C-H,NCc1c[c]c(Cc2ccccc2)cc1 + [H] (hydrogen atom),470.2
C-H,NCc1ccc([CH]c2ccccc2)cc1 + [H] (hydrogen atom),346.5
C-H,NCc1ccc(Cc2[c]cccc2)cc1 + [H] (hydrogen atom),470.8
C-H,NCc1ccc(Cc2c[c]ccc2)cc1 + [H] (hydrogen atom),470.3
C-H,NCc1ccc(Cc2cc[c]cc2)cc1 + [H] (hydrogen atom),472.3